Bond lengths and angles (computed, isolated molecules, atoms numbered as in the SMILES, hydrogens last)

CCOC(=O)n1c(Cl)cc2c1[C@@H](C)[C@@H](Cl)CC2

bond,length (Å)
C1-C2,1.506
C2-O3,1.444
O3-C4,1.326
C4=O5,1.203
C4-N6,1.401
N6:C7,1.399
C7-Cl8,1.705
C7:C9,1.358
C9:C10,1.429
C10:C11,1.363
C11-C12,1.501
C12-C13,1.530
C12-C14,1.536
C14-Cl15,1.795
C14-C16,1.520
C16-C17,1.530
C11:N6,1.407
C17-C10,1.495
C1-H18,1.089
C1-H19,1.088
C1-H20,1.088
C2-H21,1.089
C2-H22,1.088
C9-H23,1.076
C12-H24,1.089
C13-H25,1.088
C13-H26,1.086
C13-H27,1.089
C14-H28,1.090
C16-H29,1.090
C16-H30,1.089
C17-H31,1.091
C17-H32,1.093

angle,value (degrees)
C1-C2-O3,106.7
C2-O3-C4,114.6
O3-C4-O5,125.2
O3-C4-N6,111.5
O5-C4-N6,123.2
C4-N6-C7,129.0
C4-N6-C11,123.2
C7-N6-C11,107.3
N6-C7-Cl8,124.6
N6-C7-C9,109.1
Cl8-C7-C9,126.0
C7-C9-C10,107.4
C9-C10-C11,108.2
C9-C10-C17,128.0

O[C@@H](c1nn[nH]n1)[C@@]12CCN[C@@H]1NC[C@@H]1CCOC[C@H]12

bond,length (Å)
O1-C2,1.419
C2-C3,1.503
C3:N4,1.354
N4:N5,1.308
N5:N6,1.314
N6:N7,1.324
C2-C8,1.541
C8-C9,1.554
C9-C10,1.534
C10-N11,1.457
N11-C12,1.455
C12-N13,1.445
N13-C14,1.459
C14-C15,1.519
C15-C16,1.525
C16-C17,1.519
C17-O18,1.418
O18-C19,1.416
C19-C20,1.523
N7:C3,1.327
C12-C8,1.556
C20-C15,1.529
C20-C8,1.547
O1-H21,0.963
C2-H22,1.093
N6-H23,1.006
C9-H24,1.088
C9-H25,1.089
C10-H26,1.088
C10-H27,1.100
N11-H28,1.012
C12-H29,1.101
N13-H30,1.011
C14-H31,1.091
C14-H32,1.092
C15-H33,1.093
C16-H34,1.094
C16-H35,1.093
C17-H36,1.098
C17-H37,1.088
C19-H38,1.098
C19-H39,1.091
C20-H40,1.095

angle,value (degrees)
O1-C2-C3,108.4
O1-C2-C8,110.8
C3-C2-C8,113.9
C2-C3-N4,121.3
C2-C3-N7,126.8
N4-C3-N7,111.9
C3-N4-N5,106.8
N4-N5-N6,105.2
N5-N6-N7,115.2
N6-N7-C3,100.9
C2-C8-C9,110.9
C2-C8-C12,111.9
C2-C8-C20,111.8
C9-C8-C12,103.1

O[C@@H](c1nn[nH]n1)[C@@]12CCN[C@@H]1NC[C@H]1CCOC[C@H]12

bond,length (Å)
O1-C2,1.419
C2-C3,1.501
C3:N4,1.356
N4:N5,1.308
N5:N6,1.315
N6:N7,1.323
C2-C8,1.546
C8-C9,1.548
C9-C10,1.523
C10-N11,1.459
N11-C12,1.470
C12-N13,1.441
N13-C14,1.461
C14-C15,1.540
C15-C16,1.529
C16-C17,1.519
C17-O18,1.415
O18-C19,1.422
C19-C20,1.533
N7:C3,1.326
C12-C8,1.558
C20-C15,1.536
C20-C8,1.547
O1-H21,0.963
C2-H22,1.090
N6-H23,1.006
C9-H24,1.089
C9-H25,1.089
C10-H26,1.096
C10-H27,1.089
N11-H28,1.012
C12-H29,1.093
N13-H30,1.010
C14-H31,1.093
C14-H32,1.091
C15-H33,1.090
C16-H34,1.092
C16-H35,1.093
C17-H36,1.088
C17-H37,1.097
C19-H38,1.085
C19-H39,1.093
C20-H40,1.096

angle,value (degrees)
O1-C2-C3,108.1
O1-C2-C8,110.9
C3-C2-C8,113.0
C2-C3-N4,121.0
C2-C3-N7,127.1
N4-C3-N7,111.8
C3-N4-N5,106.8
N4-N5-N6,105.2
N5-N6-N7,115.1
N6-N7-C3,101.1
C2-C8-C9,110.3
C2-C8-C12,108.5
C2-C8-C20,112.3
C9-C8-C12,104.0

C=CCC/N=C/[Si](C)(C)C

bond,length (Å)
C1=C2,1.332
C2-C3,1.496
C3-C4,1.531
C4-N5,1.452
N5=C6,1.277
C6-Si7,1.883
Si7-C8,1.868
Si7-C9,1.868
Si7-C10,1.859
C1-H11,1.082
C1-H12,1.081
C2-H13,1.086
C3-H14,1.092
C3-H15,1.090
C4-H16,1.099
C4-H17,1.090
C6-H18,1.104
C8-H19,1.091
C8-H20,1.091
C8-H21,1.091
C9-H22,1.091
C9-H23,1.091
C9-H24,1.091
C10-H25,1.091
C10-H26,1.089
C10-H27,1.090

angle,value (degrees)
C1-C2-C3,124.7
C2-C3-C4,112.0
C3-C4-N5,109.5
C4-N5-C6,117.6
N5-C6-Si7,120.2
C6-Si7-C8,108.5
C6-Si7-C9,107.1
C6-Si7-C10,108.8
C8-Si7-C9,109.7
C8-Si7-C10,111.5
C9-Si7-C10,111.1

CC(=O)OC(=O)c1snnc1C

bond,length (Å)
C1-C2,1.493
C2=O3,1.188
C2-O4,1.400
O4-C5,1.378
C5=O6,1.194
C5-C7,1.467
C7:S8,1.692
S8:N9,1.666
N9:N10,1.293
N10:C11,1.366
C11-C12,1.490
C11:C7,1.380
C1-H13,1.088
C1-H14,1.084
C1-H15,1.088
C12-H16,1.086
C12-H17,1.088
C12-H18,1.088

angle,value (degrees)
C1-C2-O3,127.8
C1-C2-O4,109.5
O3-C2-O4,122.6
C2-O4-C5,119.2
O4-C5-O6,124.3
O4-C5-C7,110.4
O6-C5-C7,125.2
C5-C7-S8,125.2
C5-C7-C11,126.5
S8-C7-C11,108.3
C7-S8-N9,92.7
S8-N9-N10,112.0
N9-N10-C11,114.3
N10-C11-C12,119.7